Reaction energies (computed, gas phase, 298.15 K, ±3 kJ/mol)

| reaction | ΔH (kJ/mol) | ΔG (kJ/mol) |
| --- | --- | --- |
| CC(=O)NC1CN(O)CCO1 + ClCl = CC(=O)NC1CN(O)CC(Cl)O1 + Cl | -131 | -129 |
| CC(=O)NC1CN(O)CCO1 + C = CC + O=CNC1CN(O)CCO1 | 37 | 33 |